**Conformers (computed, isolated molecules, atoms numbered as in the SMILES, hydrogens last, machine-learned potential, ±0.1 kcal/mol)**

CCOC(=S)CC(C)=O:

conformer: shape | relative energy (kcal/mol)
- 1: C1-C2-O3-C4 -177°; C2-O3-C4-S5 0°; O3-C4-C6-C7 -63°; C4-C6-C7-C8 -46° | 0.00
- 2: C1-C2-O3-C4 -179°; C2-O3-C4-S5 -4°; O3-C4-C6-C7 -79°; C4-C6-C7-C8 -177° | 0.05
- 3: C1-C2-O3-C4 179°; C2-O3-C4-S5 1°; O3-C4-C6-C7 90°; C4-C6-C7-C8 -37° | 0.33
- 4: C1-C2-O3-C4 -84°; C2-O3-C4-S5 -6°; O3-C4-C6-C7 -77°; C4-C6-C7-C8 178° | 0.39

CCOC(=S)CC(F)F:

- 1: C1-C2-O3-C4 180°; C2-O3-C4-S5 0°; O3-C4-C6-C7 -114°; C4-C6-C7-F8 -179° | 0.00
- 2: C1-C2-O3-C4 -86°; C2-O3-C4-S5 -3°; O3-C4-C6-C7 -111°; C4-C6-C7-F8 -179° | 0.52
- 3: C1-C2-O3-C4 -179°; C2-O3-C4-S5 -1°; O3-C4-C6-C7 -52°; C4-C6-C7-F8 -63° | 0.60
- 4: C1-C2-O3-C4 -86°; C2-O3-C4-S5 0°; O3-C4-C6-C7 114°; C4-C6-C7-F8 -64° | 0.71
- 5: C1-C2-O3-C4 -178°; C2-O3-C4-S5 -3°; O3-C4-C6-C7 -80°; C4-C6-C7-F8 60° | 2.28

CCOC(=S)CC1CC1:

- 1: C1-C2-O3-C4 -180°; C2-O3-C4-S5 -1°; O3-C4-C6-C7 -72°; C4-C6-C7-C8 -149° | 0.00
- 2: C1-C2-O3-C4 180°; C2-O3-C4-S5 -2°; O3-C4-C6-C7 -91°; C4-C6-C7-C8 81° | 0.16
- 3: C1-C2-O3-C4 -177°; C2-O3-C4-S5 -2°; O3-C4-C6-C7 -86°; C4-C6-C7-C8 81° | 0.18
- 4: C1-C2-O3-C4 -85°; C2-O3-C4-S5 -4°; O3-C4-C6-C7 -89°; C4-C6-C7-C8 80° | 0.60
- 5: C1-C2-O3-C4 86°; C2-O3-C4-S5 0°; O3-C4-C6-C7 -70°; C4-C6-C7-C8 -149° | 0.63

CCOC(=S)CCC(C)=O:

- 1: C1-C2-O3-C4 179°; C2-O3-C4-S5 1°; O3-C4-C6-C7 171°; C4-C6-C7-C8 -68°; C6-C7-C8-C9 157° | 0.00
- 2: C1-C2-O3-C4 86°; C2-O3-C4-S5 2°; O3-C4-C6-C7 170°; C4-C6-C7-C8 -68°; C6-C7-C8-C9 157° | 0.54
- 3: C1-C2-O3-C4 -179°; C2-O3-C4-S5 0°; O3-C4-C6-C7 -80°; C4-C6-C7-C8 178°; C6-C7-C8-C9 178° | 1.61
- 4: C1-C2-O3-C4 178°; C2-O3-C4-S5 3°; O3-C4-C6-C7 22°; C4-C6-C7-C8 60°; C6-C7-C8-C9 -170° | 1.88
- 5: C1-C2-O3-C4 -85°; C2-O3-C4-S5 -2°; O3-C4-C6-C7 81°; C4-C6-C7-C8 -177°; C6-C7-C8-C9 -177° | 2.20

CCOC(=S)CCCO:

- 1: C1-C2-O3-C4 -180°; C2-O3-C4-S5 0°; O3-C4-C6-C7 -80°; C4-C6-C7-C8 -56°; C6-C7-C8-O9 -54° | 0.00
- 2: C1-C2-O3-C4 -86°; C2-O3-C4-S5 -2°; O3-C4-C6-C7 -78°; C4-C6-C7-C8 -55°; C6-C7-C8-O9 -54° | 0.47
- 3: C1-C2-O3-C4 -180°; C2-O3-C4-S5 0°; O3-C4-C6-C7 -88°; C4-C6-C7-C8 -178°; C6-C7-C8-O9 60° | 2.07
- 4: C1-C2-O3-C4 180°; C2-O3-C4-S5 0°; O3-C4-C6-C7 -77°; C4-C6-C7-C8 179°; C6-C7-C8-O9 -61° | 2.07
- 5: C1-C2-O3-C4 -178°; C2-O3-C4-S5 0°; O3-C4-C6-C7 -89°; C4-C6-C7-C8 78°; C6-C7-C8-O9 -71° | 2.08

CCOC(=S)COC(F)(F)F:

- 1: C1-C2-O3-C4 -175°; C2-O3-C4-S5 -3°; O3-C4-C6-O7 -21°; C4-C6-O7-C8 -88°; C6-O7-C8-F9 174° | 0.00
- 2: C1-C2-O3-C4 180°; C2-O3-C4-S5 2°; O3-C4-C6-O7 26°; C4-C6-O7-C8 86°; C6-O7-C8-F9 65° | 0.00
- 3: C1-C2-O3-C4 -85°; C2-O3-C4-S5 -4°; O3-C4-C6-O7 -24°; C4-C6-O7-C8 -86°; C6-O7-C8-F9 55° | 0.51
- 4: C1-C2-O3-C4 -86°; C2-O3-C4-S5 3°; O3-C4-C6-O7 28°; C4-C6-O7-C8 84°; C6-O7-C8-F9 -58° | 0.69
- 5: C1-C2-O3-C4 -179°; C2-O3-C4-S5 -2°; O3-C4-C6-O7 -37°; C4-C6-O7-C8 161°; C6-O7-C8-F9 57° | 0.71